## Computed conformers of C/N=C(\N)CCCl (gas phase, atoms numbered as in the SMILES, hydrogens last, from a machine-learned potential, ±0.004 eV)

{"conformer": "1", "shape": "N2-C3-N4-H11 157°; N2-C3-C5-C6 -84°; C3-C5-C6-Cl7 -67°", "relative_energy_ev": 0.000}
{"conformer": "2", "shape": "N2-C3-N4-H11 157°; N2-C3-C5-C6 -91°; C3-C5-C6-Cl7 -69°", "relative_energy_ev": 0.000}
{"conformer": "3", "shape": "N2-C3-N4-H11 -18°; N2-C3-C5-C6 -63°; C3-C5-C6-Cl7 -179°", "relative_energy_ev": 0.050}
{"conformer": "4", "shape": "N2-C3-N4-H11 -21°; N2-C3-C5-C6 135°; C3-C5-C6-Cl7 -56°", "relative_energy_ev": 0.090}